# Binding of pairs of molecules, calculated (gas phase, best geometry found, against the relaxed molecules far apart, machine-learned potential, ±0.1 kcal/mol)

pair: interaction energy (kcal/mol); closest contact
- C#C with CCl: -2.3; H···H 2.66 Å
- C=C[C@@H](Br)CO with CC(C)=O: -7.0; H···O 1.83 Å
- CSCC(C)C with F: -8.1; S···H 2.15 Å